## Bond strengths of OCCCc1cccc(-c2ccco2)c1 (computed, gas phase, 298.15 K, machine-learned potential, ±0.03 eV)

{"bond": "C-C", "radicals_formed": "OCCCc1c[c]ccc1 + [c]1ccco1", "bond_dissociation_enthalpy_ev": 5.532}
{"bond": "C-H", "radicals_formed": "OCCCc1cccc(-c2c[c]co2)c1 + hydrogen atom, [H]", "bond_dissociation_enthalpy_ev": 5.197}
{"bond": "C-H", "radicals_formed": "OCCCc1cccc(-c2cc[c]o2)c1 + hydrogen atom, [H]", "bond_dissociation_enthalpy_ev": 5.196}
{"bond": "C-H", "radicals_formed": "OCCCc1cccc(-c2[c]cco2)c1 + hydrogen atom, [H]", "bond_dissociation_enthalpy_ev": 5.187}
{"bond": "C-H", "radicals_formed": "OCCCc1[c]c(-c2ccco2)ccc1 + hydrogen atom, [H]", "bond_dissociation_enthalpy_ev": 4.908}
{"bond": "C-H", "radicals_formed": "OCCCc1cc[c]c(-c2ccco2)c1 + hydrogen atom, [H]", "bond_dissociation_enthalpy_ev": 4.898}
{"bond": "C-H", "radicals_formed": "OCCCc1[c]ccc(-c2ccco2)c1 + hydrogen atom, [H]", "bond_dissociation_enthalpy_ev": 4.892}
{"bond": "C-H", "radicals_formed": "OCCCc1c[c]cc(-c2ccco2)c1 + hydrogen atom, [H]", "bond_dissociation_enthalpy_ev": 4.881}
{"bond": "O-H", "radicals_formed": "[O]CCCc1cccc(-c2ccco2)c1 + hydrogen atom, [H]", "bond_dissociation_enthalpy_ev": 4.544}
{"bond": "C-C", "radicals_formed": "[CH2]CCO + [c]1cccc(-c2ccco2)c1", "bond_dissociation_enthalpy_ev": 4.499}
{"bond": "C-H", "radicals_formed": "OC[CH]Cc1cccc(-c2ccco2)c1 + hydrogen atom, [H]", "bond_dissociation_enthalpy_ev": 4.312}
{"bond": "C-H", "radicals_formed": "O[CH]CCc1cccc(-c2ccco2)c1 + hydrogen atom, [H]", "bond_dissociation_enthalpy_ev": 4.117}
{"bond": "C-O", "radicals_formed": "hydroxyl radical, [OH] + [CH2]CCc1cccc(-c2ccco2)c1", "bond_dissociation_enthalpy_ev": 4.110}
{"bond": "C-H", "radicals_formed": "OCC[CH]c1cccc(-c2ccco2)c1 + hydrogen atom, [H]", "bond_dissociation_enthalpy_ev": 3.837}
{"bond": "C-C", "radicals_formed": "[CH2]O + [CH2]Cc1cccc(-c2ccco2)c1", "bond_dissociation_enthalpy_ev": 3.795}
{"bond": "C-C", "radicals_formed": "[CH2]CO + [CH2]c1cccc(-c2ccco2)c1", "bond_dissociation_enthalpy_ev": 3.398}